Proton affinities, computed (isolated molecules, 298.15 K, from a machine-learned potential, ±2 kJ/mol)

O=C1NC(=O)C(Cl)N1:

ion formed,atom,proton affinity (kJ/mol)
O=C1NC(=[OH+])NC1Cl,O,797.3
O=C1NC(=[OH+])C(Cl)N1,O,787.6

O=C1NC(=O)C(F)N1:

ion formed,atom,proton affinity (kJ/mol)
O=C1NC(=[OH+])NC1F,O,788.3
O=C1NC(=[OH+])C(F)N1,O,778.8

O=C1NC(=O)C(OC(F)(F)F)N1:

ion formed,atom,proton affinity (kJ/mol)
O=C1NC(=[OH+])NC1OC(F)(F)F,O,792.4
O=C1NC(=[OH+])C(OC(F)(F)F)N1,O,782.7

O=C1NC(=O)C(c2ccc(C(F)(F)F)cc2)N1:

ion formed,atom,proton affinity (kJ/mol)
O=C1NC(=[OH+])NC1c1ccc(C(F)(F)F)cc1,O,823.7
O=C1NC(=[OH+])C(c2ccc(C(F)(F)F)cc2)N1,O,816.1